**Calculated geometry and vibrations (gas phase, Å, at the energy minimum)**

**C[Si](C)(C)[C@H]1CC[C@]2(O)[C@@H]([C@@H]1C(F)(F)F)N2C(=O)O, C11H18F3NO3Si**

Frequencies (harmonic, cm-1): 16, 31, 42, 56, 72, 107, 117, 138, 146, 158, 166, 180, 185, 199, 206, 211, 227, 244, 259, 291, 309, 333, 354, 389, 421, 426, 472, 500, 543, 566, 576, 614, 625, 631, 680, 691, 697, 701, 731, 737, 755, 769, 788, 803, 832, 840, 850, 863, 872, 877, 888, 942, 970, 1002, 1024, 1037, 1094, 1123, 1146, 1158, 1185, 1198, 1209, 1250, 1267, 1275, 1290, 1292, 1300, 1300, 1310, 1338, 1359, 1380, 1404, 1411, 1447, 1458, 1461, 1463, 1472, 1473, 1479, 1484, 1499, 1512, 1814, 3024, 3027, 3032, 3033, 3054, 3064, 3080, 3104, 3104, 3105, 3107, 3109, 3109, 3119, 3137, 3141, 3798, 3835
Zero-point energy: 7.873 eV
Entropy at 298.15 K (vibrations below 60 cm^-1 counted as 60): 624.5 J/(mol K)
Rotational constants (GHz): 0.516, 0.248, 0.209

37
C11H18F3NO3Si
H -0.7829 -1.8430 3.1073
C 0.9823 -0.5975 1.0888
O 2.0334 2.0122 0.2162
H 1.8221 2.6782 -0.4433
O 4.4999 0.1911 -2.3407
C 1.1984 0.2334 -1.3629
H -4.1172 0.0522 1.7523
C 3.3314 0.2657 -2.6094
F -0.7491 1.9154 -2.8009
H 1.3153 -0.8418 -1.4624
H 2.9337 -1.1253 0.2016
C -0.8070 1.8447 -1.4665
H 3.0603 0.1420 1.4322
H 0.7963 -1.6428 0.8296
C -3.3271 0.5189 1.1608
H -2.9690 -2.6690 0.6153
H -3.7056 0.6640 0.1513
C -1.5416 -1.0686 2.9976
N 2.3813 0.9422 -1.8571
H -2.3936 -1.8727 -0.8402
H -2.4728 -1.4549 3.4159
C 2.4512 -0.2439 0.6187
F -2.0941 1.9646 -1.1200
H 3.4965 -0.6593 -4.2101
C -2.1315 -2.1119 0.1917
H -1.2698 -2.7811 0.1746
C -0.2359 0.5267 -0.9970
H -0.8696 -0.2036 -1.5047
H -1.2396 -0.2134 3.6051
H -0.1461 1.2506 1.0466
O 2.7711 -0.2642 -3.7129
H 0.9446 -0.5452 2.1748
F -0.1886 2.9360 -0.9952
Si -1.8151 -0.5747 1.2136
C 2.2037 0.7994 -0.4259
H -3.1291 1.5025 1.5881
C -0.2365 0.2732 0.5673

**C=C[C@H](CC#N)O/C=C/c1ccc(OC)cc1, C14H15NO2**

Frequencies (harmonic, cm-1): 20, 34, 44, 75, 77, 102, 116, 121, 171, 185, 220, 256, 265, 290, 306, 339, 370, 394, 406, 421, 462, 508, 524, 533, 610, 637, 652, 682, 729, 795, 814, 822, 824, 852, 890, 943, 950, 954, 957, 973, 984, 1014, 1029, 1030, 1083, 1100, 1124, 1129, 1182, 1190, 1198, 1213, 1218, 1258, 1288, 1307, 1319, 1323, 1335, 1348, 1367, 1374, 1392, 1450, 1452, 1478, 1480, 1506, 1517, 1555, 1621, 1663, 1693, 1701, 2301, 3021, 3021, 3075, 3089, 3130, 3157, 3158, 3170, 3176, 3181, 3186, 3206, 3207, 3219, 3253
Zero-point energy: 7.054 eV
Entropy at 298.15 K (vibrations below 60 cm^-1 counted as 60): 551.9 J/(mol K)
Rotational constants (GHz): 1.550, 0.149, 0.146

32
C14H15NO2
C -1.1420 2.3213 2.8490
H 0.8355 0.3822 -1.1254
H 1.2210 -0.7065 -4.2056
C 3.2618 -2.5372 -3.9470
H -2.2477 1.8590 5.2449
H -2.4616 0.6722 3.2906
C -0.6405 -1.2754 -3.4166
H -3.4836 2.5254 4.1483
C 0.3443 -1.4850 -0.2956
H 1.7127 -3.7343 -3.2089
C 0.3362 1.9710 0.9827
N 3.9480 -2.1722 -4.8024
H -1.1834 -1.7547 -2.6148
O 0.8202 -2.3372 -1.2473
H 2.9915 -3.3615 -2.0478
H 2.2376 -1.0180 -1.9374
H -0.0890 -2.0507 0.5165
C -0.1385 2.7825 1.9965
C 1.5541 -1.7821 -2.3223
H 1.1185 2.3399 0.3319
C -1.6685 1.0463 2.6620
C -2.5625 2.7450 4.6909
C 0.3821 -0.1488 -0.2991
C -0.1654 0.6780 0.7842
H -1.2095 -0.8540 -4.2315
O -1.5455 3.1890 3.8150
H 0.2537 3.7779 2.1476
H -2.7372 3.5617 5.3830
C 0.6864 -1.1951 -3.3992
C 2.3853 -2.9544 -2.8552
C -1.1830 0.2444 1.6318
H -1.6308 -0.7287 1.4812

**CN(C)COC(=O)[C@H](O)Cc1ccccc1, C12H17NO3**

Frequencies (harmonic, cm-1): 25, 34, 50, 72, 78, 97, 117, 164, 208, 223, 238, 251, 264, 331, 369, 385, 406, 416, 428, 451, 465, 498, 560, 603, 629, 667, 712, 762, 777, 839, 852, 861, 889, 920, 935, 953, 988, 1006, 1018, 1028, 1043, 1052, 1079, 1095, 1118, 1125, 1129, 1172, 1190, 1200, 1218, 1232, 1237, 1254, 1289, 1325, 1336, 1365, 1365, 1367, 1383, 1413, 1446, 1466, 1472, 1484, 1489, 1492, 1502, 1510, 1514, 1532, 1533, 1631, 1654, 1773, 2985, 2994, 3029, 3059, 3082, 3085, 3087, 3110, 3126, 3129, 3152, 3172, 3182, 3190, 3199, 3207, 3731
Zero-point energy: 7.598 eV
Entropy at 298.15 K (vibrations below 60 cm^-1 counted as 60): 534.4 J/(mol K)
Rotational constants (GHz): 0.776, 0.367, 0.290

33
C12H17NO3
C 1.8791 -1.1945 -0.7501
H -2.2318 4.4414 -0.5278
H -0.2398 4.7597 0.9060
C -1.7556 3.5880 -0.0658
H 2.1440 -1.5988 -1.7236
C 2.2885 -1.3572 1.6058
H -2.0465 -1.7809 -1.3896
O 0.2196 0.0161 -2.4326
H 1.2651 -1.5235 1.9638
H 2.1227 -0.1361 -0.7028
H 0.8318 2.7977 1.9697
H 2.4925 -3.7095 -0.7686
C -0.6356 3.7679 0.7396
C -0.2753 -0.6232 -1.5334
C 2.2828 -3.3411 0.2341
H -3.2770 -0.2005 0.0701
H -1.8228 -0.8760 0.8051
O 0.4109 -1.3021 -0.6231
H 2.9768 -1.8242 2.3081
C -2.2682 2.3136 -0.2791
C -1.7756 -0.7222 -1.3346
H 2.4836 -0.2860 1.5914
C -0.0331 2.6655 1.3341
H -3.1353 2.1745 -0.9093
C -1.6678 1.1990 0.3095
H 1.2535 -3.6099 0.4975
H 2.9582 -3.8345 0.9306
H -1.7222 0.3864 -2.8911
N 2.5136 -1.9076 0.2812
H -0.0797 0.5339 1.5861
C -0.5474 1.3910 1.1184
C -2.1874 -0.1865 0.0437
O -2.4219 -0.0203 -2.3634

**C=C(F)/C=C/c1ccccc1, C10H9F**

Frequencies (harmonic, cm-1): 21, 84, 104, 152, 227, 274, 320, 407, 480, 480, 524, 602, 627, 643, 700, 723, 766, 848, 851, 858, 870, 906, 929, 969, 987, 989, 1006, 1017, 1050, 1101, 1174, 1201, 1229, 1281, 1318, 1343, 1347, 1366, 1420, 1485, 1533, 1625, 1648, 1663, 1705, 3174, 3176, 3182, 3183, 3189, 3194, 3201, 3210, 3285
Zero-point energy: 4.318 eV
Entropy at 298.15 K (vibrations below 60 cm^-1 counted as 60): 407.1 J/(mol K)
Rotational constants (GHz): 3.594, 0.479, 0.423

20
C10H9F
H -1.1801 -0.5584 1.4686
C -3.5413 -1.8759 -1.4627
C -2.7721 -1.4505 -0.4605
F -3.1929 -1.6346 0.8064
C 1.1327 0.6455 1.6484
H -4.4852 -2.3593 -1.2707
H -1.1421 -0.6442 -1.5913
C -1.4902 -0.7898 -0.5776
H 2.9321 1.4521 -1.6602
H 0.7565 0.3293 -1.7042
C 2.4296 1.2263 -0.7304
H -3.2131 -1.7321 -2.4790
C 1.1975 0.5910 -0.7525
C 2.3680 1.2819 1.6724
H 0.6247 0.4191 2.5768
C -0.7722 -0.3813 0.4810
H 3.9820 2.0692 0.4952
C 0.5274 0.2890 0.4396
H 2.8176 1.5479 2.6186
C 3.0213 1.5747 0.4821

**CC(C)(C)c1ccncc1O, C9H13NO**

Frequencies (harmonic, cm-1): 78, 116, 206, 224, 252, 257, 297, 324, 336, 345, 355, 392, 396, 486, 495, 548, 603, 610, 703, 774, 830, 846, 877, 910, 951, 957, 967, 980, 1046, 1059, 1101, 1126, 1188, 1227, 1241, 1246, 1276, 1306, 1313, 1359, 1399, 1401, 1429, 1450, 1486, 1499, 1500, 1509, 1517, 1533, 1539, 1606, 1649, 3031, 3034, 3037, 3102, 3104, 3111, 3113, 3127, 3147, 3149, 3180, 3222, 3825
Zero-point energy: 5.598 eV
Entropy at 298.15 K (vibrations below 60 cm^-1 counted as 60): 413.2 J/(mol K)
Rotational constants (GHz): 1.825, 0.942, 0.719

24
C9H13NO
H 2.0261 -0.1411 2.2857
H 1.5483 -1.4428 -1.1180
O 0.1238 -0.0462 -2.3429
H -0.2873 -0.0224 -3.2107
C 0.9128 -0.0691 0.4546
H 1.7646 1.1387 -1.1514
C -0.5249 0.0449 -0.0370
H 0.9541 -2.2370 0.3452
C 1.7364 1.1156 -0.0656
C -2.1906 0.1598 -1.7885
N -3.2151 0.2579 -0.9450
C -1.6109 0.1480 0.8312
C -0.8598 0.0525 -1.3981
H 1.3198 2.0578 0.2920
H 2.7594 1.0349 0.3044
C -2.9114 0.2495 0.3519
H -3.7415 0.3278 1.0411
H 0.5878 0.8692 2.3980
H -2.4310 0.1678 -2.8481
H 2.5468 -1.4737 0.3385
C 0.9833 -0.0569 1.9805
C 1.5248 -1.3882 -0.0333
H 0.4399 -0.8955 2.4167
H -1.4553 0.1484 1.8987

**CN(C)C/C=C/C(=O)CBr, C7H12BrNO**

Frequencies (harmonic, cm-1): 32, 39, 68, 93, 133, 163, 199, 254, 275, 296, 322, 384, 413, 452, 504, 543, 607, 719, 821, 847, 899, 915, 986, 1014, 1057, 1070, 1108, 1123, 1137, 1181, 1211, 1231, 1263, 1304, 1310, 1321, 1335, 1396, 1445, 1471, 1474, 1489, 1493, 1505, 1507, 1518, 1694, 1734, 2931, 2940, 2946, 3048, 3080, 3084, 3113, 3128, 3132, 3166, 3176, 3195
Zero-point energy: 4.977 eV
Entropy at 298.15 K (vibrations below 60 cm^-1 counted as 60): 460.3 J/(mol K)
Rotational constants (GHz): 1.359, 0.447, 0.362

22
C7H12BrNO
H 1.3346 -1.3692 -3.3756
H 2.5115 -1.5329 -2.0679
Br -1.7955 3.0903 0.7031
C -1.0514 1.1084 2.5971
C -0.6978 -0.6577 -1.8899
H 0.4532 -1.8436 0.1889
N 0.7110 -0.6191 -1.5332
O -1.7303 0.8531 3.5718
C 0.3156 0.2240 0.7140
H 1.9665 -0.9341 0.0768
H -0.8115 -0.9649 2.0447
C 0.8916 -0.8782 -0.1140
C -0.5034 0.0316 1.7527
H 0.5977 1.2252 0.4082
C 1.4532 -1.5899 -2.3166
H 1.1086 -2.6205 -2.1389
H -1.0775 3.1832 3.0789
H -1.2486 0.0938 -1.3275
H -0.8067 -0.4426 -2.9510
H 0.2841 2.7304 2.0077
H -1.1476 -1.6424 -1.6863
C -0.7571 2.5552 2.2571